Tautomers, computed (gas phase, 298.15 K, from a machine-learned potential, ±1 kcal/mol)

| tautomer A | tautomer B | ΔH (A to B) (kcal/mol) | ΔG (A to B) (kcal/mol) |
| --- | --- | --- | --- |
| O=C(C(O)c1cccc2onnc12)C1(C(F)F)CCC(CO)CN1 | O=C(C(=O)C1(C(F)F)CCC(CO)CN1)C1C=CC=C2ONN=C21 | 42.7 | 41.7 |
| O=C(C(O)c1cccc2onnc12)C1(C(F)F)CCC(CO)CN1 | O=C(C(O)=c1cccc2c1=NNO2)C1(C(F)F)CCC(CO)CN1 | 35.0 | 34.6 |
| O=C(C(O)c1cccc2onnc12)C1(C(F)F)CCC(CO)CN1 | O=C(C(=O)C1(C(F)F)CCC(CO)CN1)C1CC=Cc2onnc21 | 18.0 | 17.2 |
| CC(=O)ON=Cc1ccnnc1CC(C)C | C=C(O)ON=Cc1ccnnc1CC(C)C | 22.7 | 23.7 |